# Computed bond lengths and angles (gas phase, atoms numbered as in the SMILES, hydrogens last)

## CC(=O)Nc1nccc(N)n1

bond    length (Å)
C1-C2   1.499
C2=O3   1.214
C2-N4   1.389
N4-C5   1.382
C5:N6   1.326
N6:C7   1.342
C7:C8   1.373
C8:C9   1.406
C9-N10  1.360
C9:N11  1.329
N11:C5  1.340

angle       value (degrees)
C1-C2-O3    122.6
C1-C2-N4    119.8
O3-C2-N4    117.6
C2-N4-C5    133.0
N4-C5-N6    119.9
N4-C5-N11   112.7
N6-C5-N11   127.5
C5-N6-C7    114.7
N6-C7-C8    123.8
C7-C8-C9    116.0
C8-C9-N10   121.7
C8-C9-N11   121.6
N10-C9-N11  116.7
C9-N11-C5   116.4

## FC(F)(F)O[C@@H](CCc1ccccc1)[C@@H]1C[C@@H]2CCCC[C@@H]21

bond     length (Å)
F1-C2    1.323
C2-F3    1.342
C2-F4    1.343
C2-O5    1.330
O5-C6    1.462
C6-C7    1.523
C7-C8    1.535
C8-C9    1.507
C9:C10   1.393
C10:C11  1.392
C11:C12  1.390
C12:C13  1.392
C13:C14  1.389
C6-C15   1.508
C15-C16  1.545
C16-C17  1.545
C17-C18  1.518
C18-C19  1.525
C19-C20  1.524
C20-C21  1.525
C21-C22  1.528
C14:C9   1.396
C22-C15  1.555
C22-C17  1.554

angle      value (degrees)
F1-C2-F3   107.9
F1-C2-F4   108.0
F1-C2-O5   108.7
F3-C2-F4   105.9
F3-C2-O5   112.9
F4-C2-O5   113.3
C2-O5-C6   116.5
O5-C6-C7   109.1
O5-C6-C15  105.7
C7-C6-C15  115.1
C6-C7-C8   115.5
C7-C8-C9   114.7
C8-C9-C10  121.5
C8-C9-C14  120.1

## FC(F)(F)O[C@@H](CCc1ccccc1)[C@@H]1C[C@@H]2CCCC[C@H]21

bond     length (Å)
F1-C2    1.323
C2-F3    1.341
C2-F4    1.343
C2-O5    1.330
O5-C6    1.457
C6-C7    1.520
C7-C8    1.530
C8-C9    1.507
C9:C10   1.397
C10:C11  1.389
C11:C12  1.392
C12:C13  1.389
C13:C14  1.393
C6-C15   1.510
C15-C16  1.558
C16-C17  1.543
C17-C18  1.509
C18-C19  1.540
C19-C20  1.539
C20-C21  1.540
C21-C22  1.510
C14:C9   1.393
C22-C15  1.543
C22-C17  1.527

angle      value (degrees)
F1-C2-F3   108.0
F1-C2-F4   108.0
F1-C2-O5   108.7
F3-C2-F4   106.1
F3-C2-O5   113.0
F4-C2-O5   112.9
C2-O5-C6   115.5
O5-C6-C7   106.8
O5-C6-C15  108.2
C7-C6-C15  113.3
C6-C7-C8   113.5
C7-C8-C9   113.0
C8-C9-C10  120.4
C8-C9-C14  121.1